Computed enthalpies of isomers of C9H16N4O2 (gas phase, 298.15 K, ±0.2 kcal/mol):

isomer	relative enthalpy (kcal/mol)
O=C(O)N1CC[C@H]2[C@H](N[C@@H]3CN3)CN[C@H]21	0.0
O=C(O)N1CC[C@H]2[C@@H](N[C@@H]3CN3)CN[C@H]21	0.4
O=C(O)N1CC[C@H]2[C@@H](N[C@H]3CN3)CN[C@H]21	1.1
O=C(O)N1CC[C@H]2[C@H](N[C@H]3CN3)CN[C@@H]21	14.7